## Computed electron affinities of radicals (isolated molecules, 298.15 K, ±0.5 kcal/mol)

radical: anion, electron affinity (kcal/mol)
[NH]c1ccc(C2CC(=O)OC2=O)cc1: [NH-]c1ccc(C2CC(=O)OC2=O)cc1, 49.7
Nc1ccc([C]2CC(=O)OC2=O)cc1: Nc1ccc([C-]2CC(=O)OC2=O)cc1, 54.6
Nc1ccc(C2[CH]C(=O)OC2=O)cc1: Nc1ccc(C2[CH-]C(=O)OC2=O)cc1, 60.9
[O]C(=O)CC1CC(=O)OC1=O: O=C([O-])CC1CC(=O)OC1=O, 96.7
O=C(O)[CH]C1CC(=O)OC1=O: O=C(O)[CH-]C1CC(=O)OC1=O, 60.3
O=C(O)C[C]1CC(=O)OC1=O: O=C(O)C[C-]1CC(=O)OC1=O, 71.4
O=C(O)CC1[CH]C(=O)OC1=O: O=C(O)CC1[CH-]C(=O)OC1=O, 72.1
O=C1[CH]C(B(O)O)C(=O)O1: O=C1[CH-]C(B(O)O)C(=O)O1, 62.2
O=C1C[C](B(O)O)C(=O)O1: O=C1C[C-](B(O)O)C(=O)O1, 72.0
[O]B(O)C1CC(=O)OC1=O: O=C1CC(B([O-])O)C(=O)O1, 91.4